## Computed isomers of C11H12O (isolated molecules, 298.15 K, machine-learned potential, ±0.9 kJ/mol)

isomer	relative enthalpy (kJ/mol)
C=C[C@H]1C[C@H]1Oc1ccccc1	2.4
C=C[C@H]1C[C@@H]1Oc1ccccc1	0.0